Calculated positions (Å) and forces (eV/Å, ±0.009), one bond to hydrogen stretched or pressed. Atoms in the order of the SMILES, hydrogens last

| molecule | bond | relaxed length (Å) | length (Å) | force on H, away from its neighbour (eV/Å) | energy above the relaxed shape (eV) |
| --- | --- | --- | --- | --- | --- |
| N#C[C@@](O)(Cc1ccc(F)cc1)[C@H]1CO1 | C13–H23 | 1.085 | 0.955 | 6.543 | 0.375 |

**N#C[C@@](O)(Cc1ccc(F)cc1)[C@H]1CO1**

| atom | x (Å) | y (Å) | z (Å) | Fx (eV/Å) | Fy (eV/Å) | Fz (eV/Å) |
| --- | --- | --- | --- | --- | --- | --- |
| N1 | 0.975 | 0.995 | 2.834 | -0.009 | 0.004 | -0.002 |
| C2 | 0.204 | 1.197 | 1.997 | 0.029 | 0.007 | 0.005 |
| C3 | -0.768 | 1.461 | 0.910 | 0.069 | -0.023 | 0.092 |
| O4 | -1.404 | 2.703 | 1.136 | -0.008 | -0.020 | -0.027 |
| C5 | -0.036 | 1.591 | -0.431 | 0.027 | -0.021 | 0.021 |
| C6 | 0.628 | 0.317 | -0.878 | -0.020 | 0.002 | -0.015 |
| C7 | -0.016 | -0.537 | -1.774 | 0.036 | 0.004 | 0.027 |
| C8 | 0.566 | -1.734 | -2.173 | -0.048 | -0.004 | -0.037 |
| C9 | 1.806 | -2.064 | -1.660 | 0.027 | -0.018 | 0.006 |
| F10 | 2.378 | -3.217 | -2.040 | -0.004 | -0.002 | 0.000 |
| C11 | 2.480 | -1.244 | -0.775 | -0.006 | 0.024 | 0.009 |
| C12 | 1.883 | -0.049 | -0.390 | 0.009 | -0.013 | 0.000 |
| C13 | -1.816 | 0.371 | 0.866 | 3.797 | -0.245 | 5.039 |
| C14 | -1.711 | -0.886 | 1.596 | 0.015 | 0.040 | 0.069 |
| O15 | -2.520 | 0.194 | 2.092 | -0.029 | -0.070 | 0.099 |
| H16 | -1.956 | 2.604 | 1.919 | -0.007 | 0.003 | 0.023 |
| H17 | -0.786 | 1.905 | -1.154 | -0.019 | 0.013 | -0.027 |
| H18 | 0.685 | 2.401 | -0.333 | -0.003 | -0.002 | -0.005 |
| H19 | -0.981 | -0.260 | -2.177 | -0.017 | 0.002 | -0.005 |
| H20 | 0.078 | -2.399 | -2.872 | 0.013 | 0.010 | 0.014 |
| H21 | 3.450 | -1.538 | -0.403 | 0.003 | 0.002 | -0.002 |
| H22 | 2.400 | 0.600 | 0.302 | 0.002 | 0.001 | 0.004 |
| H23 | -2.374 | 0.419 | 0.093 | -3.849 | 0.306 | -5.282 |
| H24 | -0.824 | -1.092 | 2.178 | 0.005 | 0.001 | 0.003 |
| H25 | -2.270 | -1.741 | 1.241 | -0.011 | -0.002 | -0.010 |